Bracelet cut from gallium nitride, Ga16N16, heated, 1.5 ps at each temperature, calculated:

| temperature (K) | bonds left from before heating | pieces | outcome |
| --- | --- | --- | --- |
| 300 | 100% | 1 | bends but holds |
| 700 | 100% | 1 | bends but holds |
| 1100 | 100% | 1 | bends but holds |
| 1600 | 100% | 1 | bends but holds |
| 2200 | 81% | 2 | loses a piece |

Pieces at the end of 2200 K: Ga16N14 and N2

Relaxed (Å):
Ga (-7.18, -4.48, 1.72); Ga (-5.61, 0.80, 0.72); N (-6.67, -6.11, 1.42); N (-7.99, -3.01, 2.21); N (-7.17, 0.18, 1.19); N (-4.26, 1.65, 0.01); Ga (-5.04, -6.27, 0.80); Ga (-7.38, -1.49, 1.62); Ga (-2.93, 2.16, 0.99); N (-3.49, -6.72, 0.13); N (-1.61, 2.83, 1.92); Ga (-2.36, -5.36, 0.08); Ga (0.01, 2.62, 1.37); N (-2.09, -3.51, 0.52); N (1.72, 2.46, 1.06); Ga (-0.28, -3.58, 0.08); Ga (3.06, 3.51, 0.20); N (-0.61, -5.29, -0.74); N (3.47, 5.07, -0.69); Ga (0.55, -5.74, -1.98); Ga (1.78, -2.34, -0.21); Ga (4.76, 4.28, -1.59); N (1.99, -5.76, -3.00); N (3.15, -2.89, -1.43); N (2.69, -0.81, 0.14); N (5.95, 3.06, -2.23); Ga (2.79, -4.31, -2.38); Ga (4.03, -1.18, -1.25); Ga (2.78, 0.93, 0.57); Ga (5.20, 1.45, -1.44); N (5.28, -0.24, -2.07); N (4.19, 2.00, 0.06)

* * *

Chain link cut from silicon carbide, C28H100Si29, heated, 1.5 ps at each temperature:

temperature (K),bonds left from before heating,pieces,outcome
300,100%,1,holds its shape
700,100%,1,bends but holds
1100,100%,1,holds its shape
1600,100%,1,holds its shape
2200,100%,1,holds its shape

* * *

Chair cut from copper, Cu52:

Root-mean-square spreads of the atoms along three axes (Å): as cut 4.1 × 3.5 × 3.1, relaxed 2.7 × 2.5 × 1.9

Energy released: 38.5 eV, error not measured

As cut (Å):
Cu (-3.61, -5.35, -5.37); Cu (-3.56, -5.37, -1.74); Cu (-3.59, -3.60, -3.60); Cu (-3.60, -3.55, 0.03); Cu (-3.61, -3.61, 3.57); Cu (-3.56, -3.58, 7.19); Cu (-3.57, -1.82, 1.79); Cu (-3.61, -1.81, 5.40); Cu (-3.59, -0.01, 3.58); Cu (-3.62, 0.01, 7.18); Cu (-3.57, 1.83, 1.77); Cu (-3.57, 1.78, 5.39); Cu (-3.56, 3.61, -3.61); Cu (-3.56, 3.57, 0.02); Cu (-3.60, 3.61, 3.59); Cu (-3.58, 3.60, 7.16); Cu (-3.57, 5.39, -5.38); Cu (-3.60, 5.38, -1.73); Cu (-1.84, -3.54, -5.39); Cu (-1.81, -3.55, -1.78); Cu (-1.78, -3.60, 1.81); Cu (-1.78, -3.52, 5.40); Cu (-1.80, -1.82, 3.58); Cu (-1.82, -1.78, 7.19); Cu (-1.82, 0.01, 1.80); Cu (-1.81, 0.00, 5.41); Cu (-1.82, 1.78, 3.58); Cu (-1.81, 1.78, 7.19); Cu (-1.80, 3.58, -5.35); Cu (-1.80, 3.60, -1.79); Cu (-1.78, 3.60, 1.76); Cu (-1.79, 3.59, 5.42); Cu (-1.83, 5.40, -3.60); Cu (-1.79, 5.35, 0.03); Cu (0.01, -1.80, 1.82); Cu (-0.00, 1.76, 1.81); Cu (1.79, -3.60, 1.80); Cu (1.80, 0.03, 1.78); Cu (1.81, 3.62, 1.81); Cu (3.56, -1.78, 1.81); Cu (3.58, 1.76, 1.82); Cu (5.38, -5.36, -3.58); Cu (5.40, -5.41, -0.04); Cu (5.44, -3.61, -5.35); Cu (5.36, -3.62, -1.79); Cu (5.40, -3.60, 1.77); Cu (5.39, 0.00, 1.78); Cu (5.41, 3.62, -5.39); Cu (5.36, 3.61, -1.81); Cu (5.36, 3.62, 1.79); Cu (5.42, 5.42, -3.57); Cu (5.36, 5.40, -0.02)

Relaxed (Å):
Cu (-0.63, -3.17, -2.96); Cu (-1.57, -4.83, -1.25); Cu (-1.98, -2.51, -0.99); Cu (-3.40, -4.14, 0.35); Cu (-2.86, -3.83, 2.83); Cu (-1.96, -3.05, 5.08); Cu (-2.78, -1.97, 1.29); Cu (-3.02, -1.44, 3.64); Cu (-3.24, 0.34, 1.88); Cu (-2.43, -0.75, 5.87); Cu (-3.35, 1.95, 0.01); Cu (-2.88, 1.03, 4.21); Cu (-3.24, 3.38, -1.90); Cu (-2.47, 4.21, 0.48); Cu (-2.94, 2.79, 2.46); Cu (-2.13, 3.35, 4.75); Cu (-1.26, 3.42, -3.36); Cu (-1.62, 5.20, -1.70); Cu (-0.35, -0.92, -2.03); Cu (0.35, -3.39, -0.84); Cu (-1.14, -3.90, 1.01); Cu (-0.72, -2.66, 3.04); Cu (-1.03, -0.19, 2.94); Cu (-0.24, -1.22, 5.00); Cu (-2.25, -0.19, -0.37); Cu (1.14, 0.75, 4.29); Cu (-1.27, 1.64, 1.13); Cu (-0.92, 1.16, 5.62); Cu (-1.94, 1.16, -2.33); Cu (-1.06, 2.91, -0.97); Cu (-0.83, 4.19, 2.38); Cu (-0.68, 2.12, 3.45); Cu (0.69, 4.20, -1.88); Cu (-0.21, 5.23, 0.23); Cu (-0.45, -1.31, 0.86); Cu (0.29, 0.85, -0.56); Cu (1.18, -3.14, 1.46); Cu (0.99, 0.82, 1.76); Cu (1.54, 2.88, 3.07); Cu (1.34, -1.29, 3.00); Cu (3.06, 0.55, 0.20); Cu (1.76, -2.30, -2.50); Cu (2.77, -3.40, -0.38); Cu (3.81, -1.35, -1.16); Cu (1.58, -1.30, -0.30); Cu (3.21, -1.60, 1.41); Cu (3.12, 0.61, 2.72); Cu (2.11, 0.15, -2.16); Cu (2.17, 2.41, -1.11); Cu (3.05, 2.67, 1.23); Cu (0.42, 1.81, -2.77); Cu (0.73, 3.12, 0.74)

* * *

Snake cut from gold, Au32, heated, 1.5 ps at each temperature:

temperature (K),bonds left from before heating,pieces,outcome
300,100%,1,bends but holds
700,99%,1,bends but holds
1100,85%,1,rearranges
1600,76%,1,rearranges
2200,57%,1,loses its order